Reaction enthalpies from bond strengths, computed (isolated molecules, 298.15 K, bond dissociation enthalpies in kJ/mol, ±2 kJ/mol)

OCc1nnc[nH]1 + ClCl (chlorine) → OCCl + Clc1nnc[nH]1; broken C-C in OCc1nnc[nH]1 452.0, Cl-Cl in ClCl (chlorine) 242.0; formed C-Cl in OCCl 348.1, C-Cl in Clc1nnc[nH]1 415.4; ΔH 694.0 - 763.5 = -69.5 kJ/mol

OCCc1ccc(OC(NCc2ccccc2)c2cn[nH]c2)nn1 + ClCl (chlorine) → Cl (hydrogen chloride) + OCCc1ccc(OC(Cl)(NCc2ccccc2)c2cn[nH]c2)nn1; broken H-C in OCCc1ccc(OC(NCc2ccccc2)c2cn[nH]c2)nn1 378.5, Cl-Cl in ClCl (chlorine) 242.0; formed H-Cl in Cl (hydrogen chloride) 431.1, C-Cl in OCCc1ccc(OC(Cl)(NCc2ccccc2)c2cn[nH]c2)nn1 303.0; ΔH 620.5 - 734.1 = -113.6 kJ/mol

CC(=O)Nc1cc[nH]c(=O)c1 + S (hydrogen sulfide) → CC(=O)NS + O=c1cccc[nH]1 (2-pyridone); broken N-C in CC(=O)Nc1cc[nH]c(=O)c1 455.6, S-H in S (hydrogen sulfide) 380.5; formed N-S in CC(=O)NS 303.6, C-H in O=c1cccc[nH]1 (2-pyridone) 464.7; ΔH 836.1 - 768.3 = 67.8 kJ/mol

C=CCc1ccc(CC=C)s1 + C (methane) → C=CCC (1-butene) + C=CCc1cccs1 (2-allylthiophene); broken C-C in C=CCc1ccc(CC=C)s1 388.2, C-H in C (methane) 438.0; formed C-C in C=CCC (1-butene) 313.6, C-H in C=CCc1cccs1 (2-allylthiophene) 491.6; ΔH 826.2 - 805.2 = 21.0 kJ/mol

NC(=S)CC(F)F + OO (hydrogen peroxide) → OC(=S)CC(F)F + NO (hydroxylamine); broken C-N in NC(=S)CC(F)F 414.3, O-O in OO (hydrogen peroxide) 209.5; formed C-O in OC(=S)CC(F)F 435.4, N-O in NO (hydroxylamine) 265.9; ΔH 623.8 - 701.3 = -77.5 kJ/mol

Cc1cccc(S(=O)(=O)NCC(N)=O)c1 + ClCl (chlorine) → Cc1cccc(S(=O)(=O)NCCl)c1 + NC(=O)Cl; broken C-C in Cc1cccc(S(=O)(=O)NCC(N)=O)c1 348.9, Cl-Cl in ClCl (chlorine) 242.0; formed C-Cl in Cc1cccc(S(=O)(=O)NCCl)c1 336.7, C-Cl in NC(=O)Cl 353.2; ΔH 590.9 - 689.9 = -99.0 kJ/mol